Computed forces (eV/Å, ±0.009) and positions (Å), a distorted molecule. Atoms in the order of the SMILES, hydrogens last

C#CC[C@H](C#N)c1ccccc1

Energy above the relaxed shape: 7.891 eV

atom Fx Fy Fz x y z
C1 -2.697 1.760 0.440 1.901 -2.630 -1.029
C2 7.147 -2.127 -2.468 0.738 -2.252 -0.763
C3 -6.902 -1.684 -0.168 -0.512 -2.051 -0.299
C4 -6.242 -1.890 1.000 -0.552 -1.079 0.816
C5 -6.070 0.674 0.449 -2.060 -1.082 1.329
N6 7.158 -0.523 -1.440 -3.272 -1.005 1.597
C7 4.128 5.179 -0.040 -0.229 0.188 0.367
C8 13.742 -0.107 3.820 -1.154 1.080 -0.335
C9 -7.267 5.259 -4.704 -0.546 2.259 -0.662
C10 6.643 -5.012 2.648 0.565 2.892 -0.440
C11 0.976 -3.590 5.469 1.578 1.945 0.030
C12 -11.967 10.552 -10.492 1.316 0.560 0.704
H13 -0.365 -0.386 0.140 2.920 -2.537 -1.358
H14 0.866 1.958 -0.821 -0.982 -3.081 0.069
H15 2.155 -1.410 1.073 -1.338 -1.585 -1.052
H16 2.698 -0.796 2.412 -0.219 -1.457 1.695
H17 -10.091 -2.345 -1.966 -2.021 0.887 -0.500
H18 0.814 -2.928 1.998 -1.219 3.156 -1.341
H19 -0.371 2.459 -0.978 1.026 3.806 -0.498
H20 -0.033 1.385 -1.546 2.507 2.141 0.611
H21 5.679 -6.425 5.173 1.753 -0.071 1.193